Bond lengths and angles of N[C@@H]1C[C@H](S(=O)(=O)c2nnno2)C[C@H]1C(=O)c1cnccn1 (computed, isolated molecules, atoms numbered as in the SMILES, hydrogens last):

bond: length (Å)
N1-C2: 1.450
C2-C3: 1.533
C3-C4: 1.543
C4-S5: 1.767
S5=O6: 1.430
S5=O7: 1.426
S5-C8: 1.792
C8:N9: 1.294
N9:N10: 1.386
N10:N11: 1.242
N11:O12: 1.440
C4-C13: 1.547
C13-C14: 1.526
C14-C15: 1.507
C15=O16: 1.216
C15-C17: 1.500
C17:C18: 1.395
C18:N19: 1.332
N19:C20: 1.334
C20:C21: 1.392
C21:N22: 1.331
C14-C2: 1.557
N22:C17: 1.336
O12:C8: 1.315

angle: value (degrees)
N1-C2-C3: 110.1
N1-C2-C14: 114.7
C3-C2-C14: 102.8
C2-C3-C4: 106.0
C3-C4-S5: 113.4
C3-C4-C13: 107.0
S5-C4-C13: 107.4
C4-S5-O6: 110.4
C4-S5-O7: 110.2
C4-S5-C8: 101.7
O6-S5-O7: 120.6
O6-S5-C8: 106.2
O7-S5-C8: 106.0
S5-C8-N9: 126.1